## Electron affinities of radicals (calculated, gas phase, 298.15 K, machine-learned potential, ±0.6 kcal/mol)

| radical | anion | electron affinity (kcal/mol) |
| --- | --- | --- |
| C=CC1CC(C(N)=O)CCC1C[NH] | C=CC1CC(C(N)=O)CCC1C[NH-] | 23.2 |
| [NH]CCc1nnsn1 | [NH-]CCc1nnsn1 | 28.4 |
| C=CC1C[C](C(N)=O)CCC1CN | C=CC1C[C-](C(N)=O)CCC1CN | 34.2 |
| O=C[C]1CO1 | O=C[C-]1CO1 | 34.6 |
| C=CCC(F)Cc1ccc([NH])cc1 | C=CCC(F)Cc1ccc([NH-])cc1 | 41.6 |
| [CH2]C(=O)Nc1cscc1C(C)(C)C | [CH2-]C(=O)Nc1cscc1C(C)(C)C | 43.0 |
| [CH2]C(=O)CCCOP(=O)(OC)OC | [CH2-]C(=O)CCCOP(=O)(OC)OC | 49.3 |
| COP(=O)(OC)OCC[CH]C(C)=O | COP(=O)(OC)OCC[CH-]C(C)=O | 49.4 |
| [CH2]C(=O)Oc1cocc1S | [CH2-]C(=O)Oc1cocc1S | 53.9 |
| CC(=O)Oc1cocc1[S] | CC(=O)Oc1cocc1[S-] | 56.8 |
| CC(=O)[N]c1cscc1C(C)(C)C | CC(=O)[N-]c1cscc1C(C)(C)C | 61.9 |
| [CH2]C(=O)Nc1c(COc2cnc3ccnnc3c2)ccnc1O | [CH2-]C(=O)Nc1c(COc2cnc3ccnnc3c2)ccnc1O | 65.9 |
| C=CC1CC(C([NH])=O)CCC1CN | C=CC1CC(C([NH-])=O)CCC1CN | 67.1 |
| C=Cc1nc2ccc(C([NH])=O)cc2[nH]1 | C=Cc1nc2ccc(C([NH-])=O)cc2[nH]1 | 71.6 |
| CC(=O)Nc1c(COc2cnc3ccnnc3c2)ccnc1[O] | CC(=O)Nc1c(COc2cnc3ccnnc3c2)ccnc1[O-] | 75.2 |
| C=CC1=Nc2ccc(C(N)=O)cc2[N]1 | C=Cc1nc2ccc(C(N)=O)cc2[n-]1 | 79.4 |
| CC(=O)[N]c1c(COc2cnc3ccnnc3c2)ccnc1O | CC(=O)[N-]c1c(COc2cnc3ccnnc3c2)ccnc1O | 81.3 |